Computed geometry (gas phase, Å, at the energy minimum)

C[Si](C)(C)C[C@@H](N)CN, C6H18N2Si:

Rotational constants (GHz): 2.357, 0.656, 0.629

27
C[Si](C)(C)C[C@@H](N)CN
C 0.33 0.71 -2.29
Si 1.02 1.01 -0.58
C 1.33 2.84 -0.33
C 2.64 0.10 -0.37
C -0.24 0.47 0.71
C -0.99 -0.82 0.40
N -0.03 -1.90 0.16
C -2.01 -1.15 1.48
N -2.73 -2.37 1.14
H -0.61 1.24 -2.44
H 0.15 -0.35 -2.45
H 1.03 1.06 -3.05
H 1.70 3.04 0.67
H 2.07 3.21 -1.04
H 0.42 3.42 -0.47
H 3.39 0.49 -1.07
H 2.51 -0.96 -0.57
H 3.03 0.22 0.64
H -0.97 1.28 0.84
H 0.26 0.37 1.68
H -1.54 -0.68 -0.54
H 0.60 -1.95 0.95
H -0.54 -2.78 0.16
H -1.48 -1.32 2.42
H -2.67 -0.28 1.63
H -3.40 -2.19 0.40
H -3.26 -2.71 1.93

C[Si](C)(C)CCN, C5H15NSi:

Rotational constants (GHz): 2.761, 1.376, 1.317

22
C[Si](C)(C)CCN
C -1.46 1.73 1.15
Si -0.63 0.39 0.13
C -0.86 0.80 -1.68
C -1.41 -1.26 0.51
C 1.19 0.36 0.61
C 1.91 -0.95 0.32
N 1.77 -1.29 -1.10
H -1.38 1.52 2.22
H -1.01 2.70 0.97
H -2.52 1.81 0.90
H -0.45 0.01 -2.31
H -1.92 0.92 -1.92
H -0.36 1.74 -1.94
H -0.95 -2.05 -0.09
H -2.48 -1.25 0.29
H -1.30 -1.52 1.57
H 1.71 1.18 0.11
H 1.27 0.57 1.68
H 2.95 -0.89 0.65
H 1.44 -1.76 0.89
H 2.22 -0.58 -1.66
H 2.26 -2.16 -1.30